Enthalpies of isomers, computed (isolated molecules, 298.15 K, ±1.1 kJ/mol):

**C12H15NO**

isomer: enthalpy above the lowest of these (kJ/mol)
- N[C@@H]1C=CCC[C@H]1Oc1ccccc1: 0.0
- N[C@@H]1C=CCC[C@@H]1Oc1ccccc1: 3.8

**C12H15NO3Si**

- C=C[C@@H](OC/C=C\[SiH3])c1ccc([N+](=O)[O-])cc1: 1.5
- C=C[C@@H](OC/C=C/[SiH3])c1ccc([N+](=O)[O-])cc1: 0.0

**C9H17NSi**

- C=C(C)/N=C\C=C/[Si](C)(C)C: 20.7
- C=C(C)/N=C\C=C\[Si](C)(C)C: 10.6
- C=C(C)/N=C/C=C\[Si](C)(C)C: 8.3
- C=C(C)/N=C/C=C/[Si](C)(C)C: 0.0

**C18H21BrFN3O**

- CC(C)[C@@H]1Cc2c(NO)c([C@@H](F)CCc3cncnc3)cc(Br)c21: 0.0
- CC(C)[C@@H]1Cc2c(NO)c([C@H](F)CCc3cncnc3)cc(Br)c21: 6.5